Conformers, calculated (gas phase, atoms numbered as in the SMILES, hydrogens last, ±0.4 kJ/mol)

C=C[C@@H](S/C=C\C1CCC1)c1ccccc1

| conformer | shape | ΔE (kJ/mol) |
| --- | --- | --- |
| 1 | C1-C2-C3-S4 113°; C2-C3-S4-C5 -62°; C3-S4-C5-C6 -152°; C5-C6-C7-C8 143°; C2-C3-C11-C12 -63° | 0.0 |
| 2 | C1-C2-C3-S4 115°; C2-C3-S4-C5 -63°; C3-S4-C5-C6 -151°; C5-C6-C7-C8 141°; C2-C3-C11-C12 120° | 0.0 |
| 3 | C1-C2-C3-S4 111°; C2-C3-S4-C5 176°; C3-S4-C5-C6 149°; C5-C6-C7-C8 116°; C2-C3-C11-C12 -64° | 2.1 |
| 4 | C1-C2-C3-S4 -125°; C2-C3-S4-C5 49°; C3-S4-C5-C6 150°; C5-C6-C7-C8 112°; C2-C3-C11-C12 95° | 3.8 |
| 5 | C1-C2-C3-S4 110°; C2-C3-S4-C5 175°; C3-S4-C5-C6 -147°; C5-C6-C7-C8 75°; C2-C3-C11-C12 112° | 7.0 |

CSc1nn[nH]n1

| conformer | shape | ΔE (kJ/mol) |
| --- | --- | --- |
| 1 | C1-S2-C3-N4 1° | 0.0 |
| 2 | C1-S2-C3-N4 -179° | 1.1 |

O=CC[C@@H](CC(F)(F)F)C1CCC1

| conformer | shape | ΔE (kJ/mol) |
| --- | --- | --- |
| 1 | O1-C2-C3-C4 -3°; C2-C3-C4-C5 -57°; C3-C4-C5-C6 -58°; C4-C5-C6-F7 -169°; C3-C4-C10-C11 62° | 0.0 |
| 2 | O1-C2-C3-C4 128°; C2-C3-C4-C5 168°; C3-C4-C5-C6 -79°; C4-C5-C6-F7 63°; C3-C4-C10-C11 67° | 5.6 |
| 3 | O1-C2-C3-C4 20°; C2-C3-C4-C5 93°; C3-C4-C5-C6 -65°; C4-C5-C6-F7 -57°; C3-C4-C10-C11 170° | 6.5 |
| 4 | O1-C2-C3-C4 83°; C2-C3-C4-C5 -69°; C3-C4-C5-C6 -82°; C4-C5-C6-F7 -60°; C3-C4-C10-C11 166° | 8.4 |
| 5 | O1-C2-C3-C4 4°; C2-C3-C4-C5 -60°; C3-C4-C5-C6 -143°; C4-C5-C6-F7 176°; C3-C4-C10-C11 158° | 8.6 |

NN[C@@H]1COC[C@@]2(SCc3cc[nH]c3)CCCC[C@H]12

| conformer | shape | ΔE (kJ/mol) |
| --- | --- | --- |
| 1 | H20-N1-N2-C3 -93°; N1-N2-C3-C4 -157°; C6-C7-S8-C9 43°; C7-S8-C9-C10 58°; S8-C9-C10-C11 63° | 0.0 |
| 2 | H20-N1-N2-C3 95°; N1-N2-C3-C4 -161°; C6-C7-S8-C9 -28°; C7-S8-C9-C10 177°; S8-C9-C10-C11 -73°; N2 on C3 axial; S8 on C7 axial; C15 on C7 equatorial; C18 on C19 equatorial; C6 on C7 equatorial; S8 on C7 axial; C3 on C19 equatorial | 1.8 |
| 3 | H20-N1-N2-C3 84°; N1-N2-C3-C4 -157°; C6-C7-S8-C9 49°; C7-S8-C9-C10 -99°; S8-C9-C10-C11 163° | 7.4 |
| 4 | H20-N1-N2-C3 156°; N1-N2-C3-C4 -61°; C6-C7-S8-C9 74°; C7-S8-C9-C10 -168°; S8-C9-C10-C11 71° | 7.5 |
| 5 | H20-N1-N2-C3 -98°; N1-N2-C3-C4 -157°; C6-C7-S8-C9 157°; C7-S8-C9-C10 81°; S8-C9-C10-C11 50° | 12.4 |